Electron affinities of radicals, computed (gas phase, 298.15 K, ±0.5 kcal/mol)

radical,anion,electron affinity (kcal/mol)
COC(=O)[C]1CCC(CO)CC1,COC(=O)[C-]1CCC(CO)CC1,37.0
COC(=O)C1CCC(C[O])CC1,COC(=O)C1CCC(C[O-])CC1,46.3
Cc1cocc1[S],Cc1cocc1[S-],49.4
Cc1ccc(CSC(=O)[CH]C(C)(C)C)cc1,Cc1ccc(CSC(=O)[CH-]C(C)(C)C)cc1,51.6
CC#CC1=CC=C[N]1,CC#Cc1ccc[n-]1,51.9
[CH2]C(=O)c1cc(OC(C)=O)oc1[N+](=O)[O-],[CH2-]C(=O)c1cc(OC(C)=O)oc1[N+](=O)[O-],56.7
CC(=O)[CH]C(C)(O)O,CC(=O)[CH-]C(C)(O)O,57.4
[CH2]C(=O)CC(C)(O)O,[CH2-]C(=O)CC(C)(O)O,58.2
CC(=O)CC(C)([O])O,CC(=O)CC(C)([O-])O,66.5
O=C([N]CC1CC1)OCF,O=C([N-]CC1CC1)OCF,71.1
COC1CCCC1S([NH])(=O)=O,COC1CCCC1S([NH-])(=O)=O,78.0